Bond dissociation enthalpies (calculated, gas phase, 298.15 K, machine-learned potential, ±2 kJ/mol)

Nc1cc(F)nc(S)c1

{"bond": "C-N", "radicals_formed": "[NH2] + Fc1c[c]cc(S)n1", "bond_dissociation_enthalpy_kj_per_mol": 451}
{"bond": "C-F", "radicals_formed": "Nc1c[c]nc(S)c1 + [F]", "bond_dissociation_enthalpy_kj_per_mol": 531}
{"bond": "C-S", "radicals_formed": "Nc1c[c]nc(F)c1 + [SH]", "bond_dissociation_enthalpy_kj_per_mol": 360}
{"bond": "N-H", "radicals_formed": "[NH]c1cc(F)nc(S)c1 + [H]", "bond_dissociation_enthalpy_kj_per_mol": 410}
{"bond": "C-H", "radicals_formed": "Nc1[c]c(F)nc(S)c1 + [H]", "bond_dissociation_enthalpy_kj_per_mol": 488}
{"bond": "S-H", "radicals_formed": "Nc1cc(F)nc([S])c1 + [H]", "bond_dissociation_enthalpy_kj_per_mol": 361}
{"bond": "C-H", "radicals_formed": "Nc1[c]c(S)nc(F)c1 + [H]", "bond_dissociation_enthalpy_kj_per_mol": 484}

Oc1cc(O)nc(O)c1

{"bond": "C-O", "radicals_formed": "[OH] + Oc1c[c]cc(O)n1", "bond_dissociation_enthalpy_kj_per_mol": 476}
{"bond": "C-O", "radicals_formed": "Oc1c[c]nc(O)c1 + [OH]", "bond_dissociation_enthalpy_kj_per_mol": 483}
{"bond": "O-H", "radicals_formed": "[O]c1cc(O)nc(O)c1 + [H]", "bond_dissociation_enthalpy_kj_per_mol": 405}
{"bond": "C-H", "radicals_formed": "Oc1[c]c(O)nc(O)c1 + [H]", "bond_dissociation_enthalpy_kj_per_mol": 490}
{"bond": "O-H", "radicals_formed": "[O]c1cc(O)cc(O)n1 + [H]", "bond_dissociation_enthalpy_kj_per_mol": 393}

C#Cc1cnc(F)cn1

{"bond": "C-C", "radicals_formed": "[C]#C + Fc1cn[c]cn1", "bond_dissociation_enthalpy_kj_per_mol": 564}
{"bond": "C-F", "radicals_formed": "C#Cc1cn[c]cn1 + [F]", "bond_dissociation_enthalpy_kj_per_mol": 524}
{"bond": "C-H", "radicals_formed": "[C]#Cc1cnc(F)cn1 + [H]", "bond_dissociation_enthalpy_kj_per_mol": 557}
{"bond": "C-H", "radicals_formed": "C#Cc1[c]nc(F)cn1 + [H]", "bond_dissociation_enthalpy_kj_per_mol": 459}
{"bond": "C-H", "radicals_formed": "C#Cc1cnc(F)[c]n1 + [H]", "bond_dissociation_enthalpy_kj_per_mol": 453}

C#Cc1cnc(O)cn1

{"bond": "C-C", "radicals_formed": "[C]#C + Oc1cn[c]cn1", "bond_dissociation_enthalpy_kj_per_mol": 566}
{"bond": "C-O", "radicals_formed": "C#Cc1cn[c]cn1 + [OH]", "bond_dissociation_enthalpy_kj_per_mol": 481}
{"bond": "C-H", "radicals_formed": "[C]#Cc1cnc(O)cn1 + [H]", "bond_dissociation_enthalpy_kj_per_mol": 551}
{"bond": "C-H", "radicals_formed": "C#Cc1[c]nc(O)cn1 + [H]", "bond_dissociation_enthalpy_kj_per_mol": 458}
{"bond": "O-H", "radicals_formed": "C#Cc1cnc([O])cn1 + [H]", "bond_dissociation_enthalpy_kj_per_mol": 392}
{"bond": "C-H", "radicals_formed": "C#Cc1cnc(O)[c]n1 + [H]", "bond_dissociation_enthalpy_kj_per_mol": 452}

C#Cc1cnc(S)cn1

{"bond": "C-C", "radicals_formed": "[C]#C + Sc1cn[c]cn1", "bond_dissociation_enthalpy_kj_per_mol": 562}
{"bond": "C-S", "radicals_formed": "C#Cc1cn[c]cn1 + [SH]", "bond_dissociation_enthalpy_kj_per_mol": 357}
{"bond": "C-H", "radicals_formed": "[C]#Cc1cnc(S)cn1 + [H]", "bond_dissociation_enthalpy_kj_per_mol": 552}
{"bond": "C-H", "radicals_formed": "C#Cc1[c]nc(S)cn1 + [H]", "bond_dissociation_enthalpy_kj_per_mol": 455}
{"bond": "S-H", "radicals_formed": "C#Cc1cnc([S])cn1 + [H]", "bond_dissociation_enthalpy_kj_per_mol": 357}
{"bond": "C-H", "radicals_formed": "C#Cc1cnc(S)[c]n1 + [H]", "bond_dissociation_enthalpy_kj_per_mol": 448}